Computed reaction thermochemistry (gas phase, 298.15 K, ±3 kJ/mol)

{"reaction": "C=Cc1cccc(C(=O)O)c1 ⇌ C=Cc1ccccc1 (styrene) + O=C=O (carbon dioxide)", "heat_of_reaction_kj_per_mol": -17, "gibbs_energy_of_reaction_kj_per_mol": -61}
{"reaction": "C=Cc1cccc(C(=O)O)c1 + Br (hydrogen bromide) ⇌ O=C(O)c1cccc(CCBr)c1", "heat_of_reaction_kj_per_mol": -63, "gibbs_energy_of_reaction_kj_per_mol": -18}
{"reaction": "C=Cc1cccc(C(=O)O)c1 + O[N+](=O)[O-] (nitric acid) ⇌ C=Cc1ccc([N+](=O)[O-])c(C(=O)O)c1 + O (water)", "heat_of_reaction_kj_per_mol": -95, "gibbs_energy_of_reaction_kj_per_mol": -88}
{"reaction": "C=Cc1cccc(C(=O)O)c1 + C (methane) ⇌ C=C (ethylene) + Cc1cccc(C(=O)O)c1", "heat_of_reaction_kj_per_mol": 28, "gibbs_energy_of_reaction_kj_per_mol": 22}
{"reaction": "C=Cc1cccc(C(F)(F)F)c1 + C (methane) ⇌ C=C (ethylene) + Cc1cccc(C(F)(F)F)c1", "heat_of_reaction_kj_per_mol": 28, "gibbs_energy_of_reaction_kj_per_mol": 22}
{"reaction": "C=Cc1cccc(C(F)(F)F)c1 + Br (hydrogen bromide) ⇌ FC(F)(F)c1cccc(CCBr)c1", "heat_of_reaction_kj_per_mol": -62, "gibbs_energy_of_reaction_kj_per_mol": -18}
{"reaction": "C=Cc1cccc(C(F)(F)F)c1 + O[N+](=O)[O-] (nitric acid) ⇌ C=Cc1cc([N+](=O)[O-])cc(C(F)(F)F)c1 + O (water)", "heat_of_reaction_kj_per_mol": -120, "gibbs_energy_of_reaction_kj_per_mol": -114}
{"reaction": "C=Cc1cccc(C(F)(F)F)c1 + C (methane) ⇌ C=Cc1cccc(C)c1 + FC(F)F (fluoroform)", "heat_of_reaction_kj_per_mol": 22, "gibbs_energy_of_reaction_kj_per_mol": 12}
{"reaction": "C=Cc1cccc(C=O)c1 + ClCl (chlorine) ⇌ C=Cc1cc(Cl)cc(C=O)c1 + Cl (hydrogen chloride)", "heat_of_reaction_kj_per_mol": -120, "gibbs_energy_of_reaction_kj_per_mol": -119}
{"reaction": "C=Cc1cccc(C=O)c1 + O (water) ⇌ C=Cc1cccc(C(O)O)c1", "heat_of_reaction_kj_per_mol": -14, "gibbs_energy_of_reaction_kj_per_mol": 33}
{"reaction": "C=Cc1cccc(C=O)c1 + ClCl (chlorine) ⇌ C=Cc1cccc(C=O)c1Cl + Cl (hydrogen chloride)", "heat_of_reaction_kj_per_mol": -110, "gibbs_energy_of_reaction_kj_per_mol": -107}
{"reaction": "C=Cc1cccc(C=O)c1 + NO (hydroxylamine) ⇌ C=Cc1cccc(C=NO)c1 + O (water)", "heat_of_reaction_kj_per_mol": -52, "gibbs_energy_of_reaction_kj_per_mol": -47}